Electron affinities of radicals (calculated, gas phase, 298.15 K, ±0.6 kcal/mol)

radical: anion; electron affinity (kcal/mol)
N#Cc1ccc(CC([O])(C#N)B(O)O)cc1: N#Cc1ccc(CC([O-])(C#N)B(O)O)cc1; 81.7
CC(C)(C)c1ccc([O])s1: CC(C)(C)c1ccc([O-])s1; 45.3